# Enthalpies of homolysis, computed (gas phase, 298.15 K, machine-learned potential, ±2 kJ/mol)

## CP(C)C=C(C1CC1)S(C)(=O)=O

bond: radicals formed | enthalpy of homolysis (kJ/mol)
- C-P: [CH3] + C[P]C=C(C1CC1)S(C)(=O)=O | 291.7
- C-S: CP(C)C=C(C1CC1)[S](=O)=O + [CH3] | 297.4
- C-S: CP(C)C=[C]C1CC1 + C[S](=O)=O | 321.4
- C-P: C[P]C + [CH]=C(C1CC1)S(C)(=O)=O | 358.3
- C-H: CP(C)C=C([C]1CC1)S(C)(=O)=O + [H] | 394.5
- C-H: [CH2]P(C)C=C(C1CC1)S(C)(=O)=O + [H] | 410.3
- C-H: CP(C)[C]=C(C1CC1)S(C)(=O)=O + [H] | 421.2
- C-H: [CH2]S(=O)(=O)C(=CP(C)C)C1CC1 + [H] | 435.1
- C-H: CP(C)C=C(C1[CH]C1)S(C)(=O)=O + [H] | 455.1
- C-C: CP(C)C=[C]S(C)(=O)=O + [CH]1CC1 | 461.2

## CP(C)C=C(Oc1ccccc1)C1CC1

- C-P: [CH3] + C[P]C=C(Oc1ccccc1)C1CC1 | 289.9
- C-O: CP(C)C=C([O])C1CC1 + [c]1ccccc1 | 296.7
- C-O: CP(C)C=[C]C1CC1 + [O]c1ccccc1 | 327.5
- C-P: C[P]C + [CH]=C(Oc1ccccc1)C1CC1 | 374.1
- C-H: CP(C)C=C(Oc1ccccc1)[C]1CC1 + [H] | 407.5
- C-H: [CH2]P(C)C=C(Oc1ccccc1)C1CC1 + [H] | 408.2
- C-H: CP(C)[C]=C(Oc1ccccc1)C1CC1 + [H] | 429.3
- C-H: CP(C)C=C(Oc1ccccc1)C1[CH]C1 + [H] | 460.2
- C-C: CP(C)C=[C]Oc1ccccc1 + [CH]1CC1 | 461.4
- C-H: CP(C)C=C(Oc1c[c]ccc1)C1CC1 + [H] | 471.6
- C-H: CP(C)C=C(Oc1cc[c]cc1)C1CC1 + [H] | 474.1
- C-H: CP(C)C=C(Oc1[c]cccc1)C1CC1 + [H] | 480.1

## CP(C)C=C(c1ccncc1)C1CC1

- C-P: [CH3] + C[P]C=C(c1ccncc1)C1CC1 | 288.7
- C-P: C[P]C + [CH]=C(c1ccncc1)C1CC1 | 352.6
- C-H: CP(C)C=C([C]1CC1)c1ccncc1 + [H] | 390.1
- C-H: [CH2]P(C)C=C(c1ccncc1)C1CC1 + [H] | 410.5
- C-C: CP(C)C=[C]c1ccncc1 + [CH]1CC1 | 416.3
- C-H: CP(C)[C]=C(c1ccncc1)C1CC1 + [H] | 420.9
- C-H: CP(C)C=C(c1c[c]ncc1)C1CC1 + [H] | 448.2
- C-H: CP(C)C=C(c1ccncc1)C1[CH]C1 + [H] | 454.3
- C-C: CP(C)C=[C]C1CC1 + [c]1ccncc1 | 457.1
- C-H: CP(C)C=C(c1[c]cncc1)C1CC1 + [H] | 469.2

## CS(=O)(=O)C(=Cc1ccc([N+](=O)[O-])cc1)C1CC1

- C-S: [CH3] + O=[N+]([O-])c1ccc(C=C(C2CC2)[S](=O)=O)cc1 | 296.9
- C-N: CS(=O)(=O)C(=Cc1cc[c]cc1)C1CC1 + O=[N+][O-] | 306.1
- C-S: C[S](=O)=O + O=[N+]([O-])c1ccc(C=[C]C2CC2)cc1 | 315.7
- C-H: CS(=O)(=O)C(=Cc1ccc([N+](=O)[O-])cc1)[C]1CC1 + [H] | 385.4
- C-H: CS(=O)(=O)C(=[C]c1ccc([N+](=O)[O-])cc1)C1CC1 + [H] | 422.2
- C-H: [CH2]S(=O)(=O)C(=Cc1ccc([N+](=O)[O-])cc1)C1CC1 + [H] | 435.5
- C-H: CS(=O)(=O)C(=Cc1ccc([N+](=O)[O-])cc1)C1[CH]C1 + [H] | 455.9
- C-C: CS(=O)(=O)[C]=Cc1ccc([N+](=O)[O-])cc1 + [CH]1CC1 | 464.7
- C-H: CS(=O)(=O)C(=Cc1[c]cc([N+](=O)[O-])cc1)C1CC1 + [H] | 468.2
- C-H: CS(=O)(=O)C(=Cc1c[c]c([N+](=O)[O-])cc1)C1CC1 + [H] | 483.6
- C-C: [CH]=C(C1CC1)S(C)(=O)=O + O=[N+]([O-])c1cc[c]cc1 | 486.8